Bond dissociation enthalpies, computed (isolated molecules, 298.15 K, ±0.6 kcal/mol)

CC(=O)NN1CCC(C(=O)O)CC1=O

bond	radicals formed	bond dissociation enthalpy (kcal/mol)
C-N	C[C]=O + [NH]N1CCC(C(=O)O)CC1=O	76.2
N-N	CC([NH])=O + O=C1CC(C(=O)O)CC[N]1	82.4
C-C	[CH3] + O=[C]NN1CCC(C(=O)O)CC1=O	90.0
C-H	CC(=O)NN1CC[C](C(=O)O)CC1=O + [H]	91.4
C-C	CC(=O)NN1CC[CH]CC1=O + O=[C]O	91.5
C-H	CC(=O)NN1[CH]CC(C(=O)O)CC1=O + [H]	93.7
N-H	CC(=O)[N]N1CCC(C(=O)O)CC1=O + [H]	94.6
C-H	CC(=O)NN1CCC(C(=O)O)[CH]C1=O + [H]	95.3
C-H	[CH2]C(=O)NN1CCC(C(=O)O)CC1=O + [H]	98.7
C-H	CC(=O)NN1C[CH]C(C(=O)O)CC1=O + [H]	100.8
C-O	CC(=O)NN1CCC([C]=O)CC1=O + [OH]	109.6
O-H	CC(=O)NN1CCC(C([O])=O)CC1=O + [H]	110.1

CC(=O)NN1CCC(C(C)=O)CC1=O

bond	radicals formed	bond dissociation enthalpy (kcal/mol)
C-N	C[C]=O + CC(=O)C1CCN([NH])C(=O)C1	76.1
N-N	CC([NH])=O + CC(=O)C1CC[N]C(=O)C1	81.9
C-C	CC(=O)NN1CC[CH]CC1=O + C[C]=O	82.3
C-C	CC(=O)NN1CCC([C]=O)CC1=O + [CH3]	84.9
C-H	CC(=O)NN1CC[C](C(C)=O)CC1=O + [H]	89.5
C-C	[CH3] + CC(=O)C1CCN(N[C]=O)C(=O)C1	89.8
C-H	CC(=O)NN1[CH]CC(C(C)=O)CC1=O + [H]	93.2
C-H	CC(=O)NN1CCC(C(C)=O)[CH]C1=O + [H]	93.6
N-H	CC(=O)[N]N1CCC(C(C)=O)CC1=O + [H]	94.3
C-H	[CH2]C(=O)C1CCN(NC(C)=O)C(=O)C1 + [H]	95.8
C-H	[CH2]C(=O)NN1CCC(C(C)=O)CC1=O + [H]	98.6
C-H	CC(=O)NN1C[CH]C(C(C)=O)CC1=O + [H]	99.8

CC(=O)NN1CCC(C(C)C)CC1=O

bond	radicals formed	bond dissociation enthalpy (kcal/mol)
C-N	C[C]=O + CC(C)C1CCN([NH])C(=O)C1	75.5
N-N	CC([NH])=O + CC(C)C1CC[N]C(=O)C1	81.7
C-C	CC(=O)NN1CC[CH]CC1=O + C[CH]C	86.5
C-C	C[CH]C1CCN(NC(C)=O)C(=O)C1 + [CH3]	87.5
C-C	[CH3] + CC(C)C1CCN(N[C]=O)C(=O)C1	89.3
C-H	CC(=O)NN1[CH]CC(C(C)C)CC1=O + [H]	93.2
C-H	CC(=O)NN1CCC(C(C)C)[CH]C1=O + [H]	93.8
N-H	CC(=O)[N]N1CCC(C(C)C)CC1=O + [H]	94.0
C-H	C[C](C)C1CCN(NC(C)=O)C(=O)C1 + [H]	96.6
C-H	CC(=O)NN1CC[C](C(C)C)CC1=O + [H]	97.3
C-H	[CH2]C(=O)NN1CCC(C(C)C)CC1=O + [H]	98.2
C-H	CC(=O)NN1C[CH]C(C(C)C)CC1=O + [H]	99.8
C-H	[CH2]C(C)C1CCN(NC(C)=O)C(=O)C1 + [H]	101.3

CC(=O)NN1CCC(C)CC1=O

bond	radicals formed	bond dissociation enthalpy (kcal/mol)
C-N	C[C]=O + CC1CCN([NH])C(=O)C1	75.7
N-N	CC([NH])=O + CC1CC[N]C(=O)C1	81.9
C-C	[CH3] + CC1CCN(N[C]=O)C(=O)C1	89.5
C-C	CC(=O)NN1CC[CH]CC1=O + [CH3]	90.0
C-H	CC(=O)NN1[CH]CC(C)CC1=O + [H]	93.4
N-H	CC(=O)[N]N1CCC(C)CC1=O + [H]	94.0
C-H	CC(=O)NN1CCC(C)[CH]C1=O + [H]	94.4
C-H	C[C]1CCN(NC(C)=O)C(=O)C1 + [H]	97.5
C-H	[CH2]C(=O)NN1CCC(C)CC1=O + [H]	98.4
C-H	CC(=O)NN1C[CH]C(C)CC1=O + [H]	100.3
C-H	[CH2]C1CCN(NC(C)=O)C(=O)C1 + [H]	102.1